Bond strengths (computed, isolated molecules, 298.15 K, machine-learned potential, ±0.5 kcal/mol):

C=C(O)C[SiH3]:

| bond | radicals formed | bond dissociation enthalpy (kcal/mol) |
| --- | --- | --- |
| C-O | C=[C]C[SiH3] + hydroxyl radical ([OH]) | 108.5 |
| C-C | C=[C]O + [CH2][SiH3] | 99.9 |
| C-Si | [CH2]C(=C)O + [SiH3] | 74.7 |
| C-H | [CH]=C(O)C[SiH3] + hydrogen atom ([H]) | 113.5 |
| O-H | C=C([O])C[SiH3] + hydrogen atom ([H]) | 84.0 |
| C-H | C=C(O)[CH][SiH3] + hydrogen atom ([H]) | 87.6 |
| Si-H | C=C(O)C[SiH2] + hydrogen atom ([H]) | 92.6 |

CCC(C)OC(C)=O:

| bond | radicals formed | bond dissociation enthalpy (kcal/mol) |
| --- | --- | --- |
| C-C | methyl radical ([CH3]) + [CH2]C(C)OC(C)=O | 90.9 |
| C-C | ethyl radical ([CH2]C) + C[CH]OC(C)=O | 88.7 |
| C-C | CC[CH]OC(C)=O + methyl radical ([CH3]) | 90.2 |
| C-O | C[CH]CC + CC([O])=O | 90.6 |
| C-O | CCC(C)[O] + acetyl radical (C[C]=O) | 101.2 |
| C-C | CCC(C)O[C]=O + methyl radical ([CH3]) | 93.5 |
| C-H | [CH2]CC(C)OC(C)=O + hydrogen atom ([H]) | 101.7 |
| C-H | C[CH]C(C)OC(C)=O + hydrogen atom ([H]) | 99.9 |
| C-H | CC[C](C)OC(C)=O + hydrogen atom ([H]) | 99.6 |
| C-H | [CH2]C(CC)OC(C)=O + hydrogen atom ([H]) | 102.9 |
| C-H | [CH2]C(=O)OC(C)CC + hydrogen atom ([H]) | 98.5 |

NS(=O)(=O)c1cc[nH]c1:

| bond | radicals formed | bond dissociation enthalpy (kcal/mol) |
| --- | --- | --- |
| N-S | amino radical ([NH2]) + O=[S](=O)c1cc[nH]c1 | 76.6 |
| C-S | N[S](=O)=O + [c]1cc[nH]c1 | 92.5 |
| N-H | [NH]S(=O)(=O)c1cc[nH]c1 + hydrogen atom ([H]) | 107.4 |
| C-H | NS(=O)(=O)c1[c]c[nH]c1 + hydrogen atom ([H]) | 121.1 |
| C-H | NS(=O)(=O)c1c[c][nH]c1 + hydrogen atom ([H]) | 120.2 |
| N-H | NS(=O)(=O)C1=C[N]C=C1 + hydrogen atom ([H]) | 98.5 |
| C-H | NS(=O)(=O)c1[c][nH]cc1 + hydrogen atom ([H]) | 122.2 |

O=NCCS:

| bond | radicals formed | bond dissociation enthalpy (kcal/mol) |
| --- | --- | --- |
| C-N | [N]=O + [CH2]CS | 38.4 |
| C-C | [CH2]N=O + [CH2]S | 53.3 |
| C-S | [CH2]CN=O + sulfanyl radical ([SH]) | 72.7 |
| C-H | O=N[CH]CS + hydrogen atom ([H]) | 69.0 |
| C-H | O=NC[CH]S + hydrogen atom ([H]) | 92.2 |
| S-H | O=NCC[S] + hydrogen atom ([H]) | 87.1 |

O=C(O)CC1C=CC1:

| bond | radicals formed | bond dissociation enthalpy (kcal/mol) |
| --- | --- | --- |
| C-O | O=[C]CC1C=CC1 + hydroxyl radical ([OH]) | 109.3 |
| C-C | O=[C]O + [CH2]C1C=CC1 | 92.6 |
| C-C | [CH2]C(=O)O + [CH]1C=CC1 | 77.6 |
| O-H | [O]C(=O)CC1C=CC1 + hydrogen atom ([H]) | 109.8 |
| C-H | O=C(O)[CH]C1C=CC1 + hydrogen atom ([H]) | 93.7 |
| C-H | O=C(O)C[C]1C=CC1 + hydrogen atom ([H]) | 90.8 |
| C-H | O=C(O)CC1[C]=CC1 + hydrogen atom ([H]) | 111.6 |
| C-H | O=C(O)CC1C=[C]C1 + hydrogen atom ([H]) | 111.6 |
| C-H | O=C(O)CC1[CH]C=C1 + hydrogen atom ([H]) | 91.0 |

CC(=O)C1CC(C(C)C)OC1=O:

| bond | radicals formed | bond dissociation enthalpy (kcal/mol) |
| --- | --- | --- |
| C-C | methyl radical ([CH3]) + CC(C)C1CC([C]=O)C(=O)O1 | 88.4 |
| C-C | acetyl radical (C[C]=O) + CC(C)C1C[CH]C(=O)O1 | 79.0 |
| C-C | CC(=O)C1C[CH]OC1=O + isopropyl radical (C[CH]C) | 89.4 |
| C-C | C[CH]C1CC(C(C)=O)C(=O)O1 + methyl radical ([CH3]) | 89.5 |
| C-H | [CH2]C(=O)C1CC(C(C)C)OC1=O + hydrogen atom ([H]) | 96.8 |
| C-H | CC(=O)[C]1CC(C(C)C)OC1=O + hydrogen atom ([H]) | 89.7 |
| C-H | CC(=O)C1[CH]C(C(C)C)OC1=O + hydrogen atom ([H]) | 100.7 |
| C-H | CC(=O)C1C[C](C(C)C)OC1=O + hydrogen atom ([H]) | 97.2 |
| C-H | C[C](C)C1CC(C(C)=O)C(=O)O1 + hydrogen atom ([H]) | 98.0 |
| C-H | [CH2]C(C)C1CC(C(C)=O)C(=O)O1 + hydrogen atom ([H]) | 102.2 |